A distorted molecule, calculated positions (Å) and forces (eV/Å, ±0.009). Atoms in the order of the SMILES, hydrogens last

C=C(/C=C\Cc1ccccc1)C(F)(F)F

Energy above the relaxed shape: 0.611 eV

C1: at (0.492, -1.384, -1.687); force (5.237, -0.151, -0.263)
C2: at (1.841, -1.238, -1.282); force (-4.807, -0.031, 0.819)
C3: at (2.155, -0.686, 0.044); force (1.352, -1.749, -0.935)
C4: at (1.603, 0.351, 0.600); force (-0.139, 3.127, 3.244)
C5: at (0.563, 1.273, 0.078); force (-1.234, -0.492, -1.209)
C6: at (-0.867, 1.038, 0.648); force (1.961, 0.192, -0.157)
C7: at (-1.801, 2.050, 0.521); force (-0.825, 0.317, -0.260)
C8: at (-3.094, 1.859, 0.997); force (-0.309, 0.375, 0.130)
C9: at (-3.436, 0.690, 1.655); force (0.399, -1.293, 0.170)
C10: at (-2.482, -0.336, 1.807); force (0.947, 1.395, -0.627)
C11: at (-1.164, -0.141, 1.314); force (-1.606, -0.037, 0.280)
C12: at (2.967, -1.760, -2.061); force (-1.161, -0.487, -0.320)
F13: at (2.542, -2.316, -3.199); force (0.333, -0.272, -0.201)
F14: at (3.775, -0.779, -2.368); force (1.258, 0.677, -0.379)
F15: at (3.638, -2.680, -1.368); force (0.383, -0.180, -0.075)
H16: at (-0.316, -1.085, -1.119); force (-1.299, 0.608, 1.233)
H17: at (0.330, -1.818, -2.637); force (-0.340, -0.358, -0.757)
H18: at (2.950, -1.180, 0.592); force (0.035, -0.015, -0.120)
H19: at (1.997, 0.712, 1.627); force (-0.557, -0.993, -1.610)
H20: at (0.505, 1.105, -1.023); force (-0.057, 0.340, 0.589)
H21: at (0.823, 2.320, 0.238); force (0.138, -0.124, 0.090)
H22: at (-1.574, 2.984, 0.008); force (0.170, -0.276, 0.135)
H23: at (-3.866, 2.623, 0.897); force (0.378, -0.068, -0.095)
H24: at (-4.442, 0.528, 2.026); force (0.089, 0.127, -0.017)
H25: at (-2.690, -1.236, 2.330); force (-0.382, -0.590, 0.330)
H26: at (-0.414, -0.905, 1.443); force (0.040, -0.044, 0.003)

Bond to hydrogen, length, relaxed length, force on H away from its neighbour:
C1–H16 1.032 1.080 1.872
C1–H17 1.057 1.079 0.880
C3–H18 1.085 1.083 -0.028
C4–H19 1.158 1.084 -1.927
C5–H20 1.115 1.091 -0.630
C5–H21 1.091 1.092 -0.073
C7–H22 1.090 1.084 -0.265
C8–H23 1.091 1.081 -0.306
C9–H24 1.084 1.080 -0.107
C10–H25 1.062 1.081 0.738
C11–H26 1.078 1.081 0.059